Isomers of C5H7F3O2, computed (isolated molecules, 298.15 K, ±0.009 eV):

| isomer | ΔH relative to the lowest isomer listed (eV) |
| --- | --- |
| O[C@H](C[C@H]1CO1)C(F)(F)F | 0.005 |
| O[C@H](C[C@@H]1CO1)C(F)(F)F | 0.000 |